Electron affinities of radicals, computed (gas phase, 298.15 K, ±2 kJ/mol)

| radical | anion | electron affinity (kJ/mol) |
| --- | --- | --- |
| CC(C)CC([NH])(C#N)c1ccncc1 | CC(C)CC([NH-])(C#N)c1ccncc1 | 210 |